Calculated bond dissociation enthalpy by substituent (gas phase, 298.15 K, ±0.5 kcal/mol)

substituent,molecule,product,bond dissociation enthalpy (kcal/mol)
allyl,C=CCc1ccc(CCl)cc1,C=CCc1c[c]c(CCl)cc1 + [H],113.0
methyl,Cc1ccc(CCl)cc1,Cc1c[c]c(CCl)cc1 + [H],113.0
methoxy,COc1ccc(CCl)cc1,COc1c[c]c(CCl)cc1 + [H],112.8
hydroxymethyl,OCc1ccc(CCl)cc1,OCc1c[c]c(CCl)cc1 + [H],113.0
amino,Nc1ccc(CCl)cc1,Nc1c[c]c(CCl)cc1 + [H],112.9
trifluoromethyl,FC(F)(F)c1ccc(CCl)cc1,FC(F)(F)c1c[c]c(CCl)cc1 + [H],113.8
acetoxy,CC(=O)Oc1ccc(CCl)cc1,CC(=O)Oc1c[c]c(CCl)cc1 + [H],113.4
nitro,O=[N+]([O-])c1ccc(CCl)cc1,O=[N+]([O-])c1c[c]c(CCl)cc1 + [H],113.9